Relaxed molecules: calculated positions (Å); atoms in the order of the SMILES, hydrogens last

atom x y z
C1 -4.419 1.101 0.739
C2 -3.299 1.308 -0.173
C3 -2.370 1.476 -0.929
C4 -1.285 1.675 -1.832
C5 0.002 1.482 -1.506
C6 0.476 1.046 -0.187
C7 1.857 1.428 0.268
C8 1.584 0.006 -0.129
P9 1.454 -1.266 1.157
C10 0.476 -2.514 0.231
C11 3.121 -2.023 1.007
H12 -4.981 2.023 0.875
H13 -5.098 0.346 0.348
H14 -4.066 0.770 1.713
H15 -1.535 1.996 -2.835
H16 0.758 1.649 -2.265
H17 -0.283 0.972 0.580
H18 2.451 2.030 -0.406
H19 1.990 1.642 1.318
H20 1.974 -0.307 -1.093
H21 0.405 -3.431 0.815
H22 0.924 -2.745 -0.737
H23 -0.532 -2.134 0.072
H24 3.350 -2.299 -0.024
H25 3.872 -1.318 1.360
H26 3.174 -2.913 1.633

Bonds of each atom but hydrogen, with their lengths:
C1: C2 1.459, H12 1.088, H13 1.088, H14 1.088
C2: C1 1.459, C3 1.209
C3: C2 1.209, C4 1.426
C4: C3 1.426, C5 1.342, H15 1.082
C5: C4 1.342, C6 1.468, H16 1.084
C6: C5 1.468, C7 1.503, C8 1.521, H17 1.082
C7: C6 1.503, C8 1.501, H18 1.081, H19 1.080
C8: C6 1.521, C7 1.501, P9 1.813, H20 1.086
P9: C8 1.813, C10 1.836, C11 1.837
C10: P9 1.836, H21 1.089, H22 1.091, H23 1.089
C11: P9 1.837, H24 1.092, H25 1.089, H26 1.089

Double bond: C4=C5
Triple bond: C2#C3

C4=C5 Z: C3 and C6 on the same side

SMILES: CC#C/C=C\[C@@H]1C[C@H]1P(C)C

atom x y z
C1 -2.123 -2.764 1.322
C2 -1.343 -2.599 0.414
C3 -0.421 -2.421 -0.659
C4 0.444 -1.401 -0.732
C5 0.537 -0.281 0.264
O6 1.895 -0.016 0.587
C7 2.504 -0.884 1.435
C8 1.994 -1.972 2.012
C9 -0.060 0.977 -0.323
C10 -1.447 1.078 -0.415
C11 -2.042 2.199 -0.976
C12 -1.232 3.224 -1.451
Cl13 -1.964 4.628 -2.153
C14 0.149 3.141 -1.371
C15 0.734 2.014 -0.804
H16 -2.806 -2.911 2.122
H17 -0.440 -3.165 -1.444
H18 1.115 -1.329 -1.579
H19 -0.012 -0.543 1.172
H20 3.523 -0.569 1.610
H21 2.630 -2.534 2.678
H22 0.988 -2.326 1.852
H23 -2.070 0.272 -0.046
H24 -3.115 2.284 -1.046
H25 0.758 3.951 -1.745
H26 1.807 1.944 -0.727

Bonds of each atom but hydrogen, with their lengths:
C1: C2 1.208, H16 1.062
C2: C1 1.208, C3 1.426
C3: C2 1.426, C4 1.339, H17 1.082
C4: C3 1.339, C5 1.502, H18 1.083
C5: C4 1.502, O6 1.421, C9 1.511, H19 1.093
O6: C5 1.421, C7 1.358
C7: O6 1.358, C8 1.333, H20 1.081
C8: C7 1.333, H21 1.079, H22 1.078
C9: C5 1.511, C10 1.394, C15 1.392
C10: C9 1.394, C11 1.388, H23 1.083
C11: C10 1.388, C12 1.390, H24 1.079
C12: C11 1.390, Cl13 1.732, C14 1.386
Cl13: C12 1.732
C14: C12 1.386, C15 1.391, H25 1.080
C15: C9 1.392, C14 1.391, H26 1.078

Double bonds: C3=C4, C7=C8
Triple bond: C1#C2
Aromatic bonds: C9:C10, C9:C15, C10:C11, C11:C12, C12:C14, C14:C15

C5 [C@@H]: H19, O6, C9 clockwise seen from C4
C3=C4 Z: C2 and C5 on the same side

SMILES: C#C/C=C\[C@@H](OC=C)c1ccc(Cl)cc1

atom x y z
C1 -3.459 3.623 -0.852
C2 -2.153 3.635 -0.111
O3 -1.806 4.509 0.648
N4 -1.353 2.522 -0.374
C5 -0.138 2.349 0.214
N6 0.689 1.375 0.034
C7 0.349 0.342 -0.862
O8 -0.729 0.241 -1.439
C9 1.416 -0.679 -1.006
Si10 1.287 -2.025 0.328
C11 2.657 -3.246 -0.005
C12 1.490 -1.270 2.019
C13 -0.378 -2.849 0.174
H14 -3.282 3.559 -1.925
H15 -4.006 4.530 -0.621
H16 -4.045 2.753 -0.558
H17 -1.641 1.780 -1.004
H18 0.130 3.143 0.901
H19 1.317 -1.170 -1.974
H20 2.396 -0.213 -0.911
H21 2.635 -4.060 0.722
H22 3.637 -2.769 0.061
H23 2.564 -3.685 -1.000
H24 2.435 -0.732 2.098
H25 0.693 -0.559 2.234
H26 1.473 -2.045 2.787
H27 -1.186 -2.125 0.278
H28 -0.504 -3.611 0.945
H29 -0.491 -3.331 -0.798

Bonds of each atom but hydrogen, with their lengths:
C1: C2 1.502, H14 1.089, H15 1.084, H16 1.089
C2: C1 1.502, O3 1.208, N4 1.396
O3: C2 1.208
N4: C2 1.396, C5 1.361, H17 1.015
C5: N4 1.361, N6 1.290, H18 1.084
N6: C5 1.290, C7 1.409
C7: N6 1.409, O8 1.227, C9 1.484
O8: C7 1.227
C9: C7 1.484, Si10 1.899, H19 1.090, H20 1.089
Si10: C9 1.899, C11 1.865, C12 1.863, C13 1.864
C11: Si10 1.865, H21 1.092, H22 1.092, H23 1.092
C12: Si10 1.863, H24 1.090, H25 1.089, H26 1.091
C13: Si10 1.864, H27 1.090, H28 1.091, H29 1.091

Double bonds: C2=O3, C5=N6, C7=O8

C5=N6 Z: N4 and C7 on the same side

SMILES: CC(=O)N/C=N\C(=O)C[Si](C)(C)C

atom x y z
C1 3.033 -0.868 3.221
C2 2.370 -1.765 2.764
C3 1.554 -2.815 2.157
C4 0.503 -2.262 1.240
C5 -0.625 -2.845 0.710
C6 -1.243 -1.884 -0.127
C7 -0.475 -0.736 -0.089
C8 -0.646 0.545 -0.756
C9 0.412 1.454 -0.879
C10 0.237 2.673 -1.513
C11 -1.007 3.005 -2.051
C12 -1.192 4.264 -2.710
N13 -1.340 5.282 -3.241
C14 -2.069 2.104 -1.946
C15 -1.889 0.894 -1.300
N16 0.590 -0.996 0.739
H17 3.623 -0.097 3.652
H18 1.078 -3.405 2.940
H19 2.212 -3.492 1.608
H20 -0.961 -3.850 0.899
H21 -2.135 -2.023 -0.712
H22 1.393 1.202 -0.499
H23 1.060 3.367 -1.601
H24 -3.032 2.364 -2.361
H25 -2.722 0.213 -1.202
H26 1.268 -0.327 1.061

Bonds of each atom but hydrogen, with their lengths:
C1: C2 1.205, H17 1.062
C2: C1 1.205, C3 1.462
C3: C2 1.462, C4 1.500, H18 1.090, H19 1.092
C4: C3 1.500, C5 1.376, N16 1.364
C5: C4 1.376, C6 1.416, H20 1.076
C6: C5 1.416, C7 1.382, H21 1.076
C7: C6 1.382, C8 1.454, N16 1.374
C8: C7 1.454, C9 1.400, C15 1.401
C9: C8 1.400, C10 1.385, H22 1.082
C10: C9 1.385, C11 1.395, H23 1.080
C11: C10 1.395, C12 1.433, C14 1.397
C12: C11 1.433, N13 1.158
N13: C12 1.158
C14: C11 1.397, C15 1.383, H24 1.080
C15: C8 1.401, C14 1.383, H25 1.080
N16: C4 1.364, C7 1.374, H26 1.005

Triple bonds: C1#C2, C12#N13
Aromatic bonds: C4:C5, C4:N16, C5:C6, C6:C7, C7:N16, C8:C9, C8:C15, C9:C10, C10:C11, C11:C14, C14:C15

SMILES: C#CCc1ccc(-c2ccc(C#N)cc2)[nH]1